**Computed electron affinities of radicals (isolated molecules, 298.15 K, machine-learned potential, ±0.5 kcal/mol)**

radical: anion; electron affinity (kcal/mol)
- C[C](C#N)CCC1CC1: C[C-](C#N)CCC1CC1; 28.1
- C[C](C#N)CCC=O: C[C-](C#N)CCC=O; 32.9
- CC(C#N)C[CH]C=O: CC(C#N)C[CH-]C=O; 53.4
- C[C](C#N)CCCN: C[C-](C#N)CCCN; 30.3
- CC(C#N)CCC[NH]: CC(C#N)CCC[NH-]; 27.6
- C[C](C#N)CCCO: C[C-](C#N)CCCO; 35.8
- CC(C#N)CCC[O]: CC(C#N)CCC[O-]; 54.4
- C[C](C#N)CCCc1ccccc1: C[C-](C#N)CCCc1ccccc1; 31.5
- C[C](C#N)CCF: C[C-](C#N)CCF; 33.8